# Bond dissociation enthalpies (computed, gas phase, 298.15 K, ±0.5 kcal/mol)

## BrC(Br)Cc1ccccc1

bond	radicals formed	bond dissociation enthalpy (kcal/mol)
C-H	BrC(Br)Cc1cc[c]cc1 + hydrogen atom, [H]	113.0
C-H	BrC(Br)Cc1c[c]ccc1 + hydrogen atom, [H]	112.8
C-H	BrC(Br)Cc1[c]cccc1 + hydrogen atom, [H]	112.5
C-C	[CH2]C(Br)Br + phenyl radical, [c]1ccccc1	102.1
C-H	Br[C](Br)Cc1ccccc1 + hydrogen atom, [H]	96.0
C-H	BrC(Br)[CH]c1ccccc1 + hydrogen atom, [H]	89.1
C-C	Br[CH]Br + benzyl radical, [CH2]c1ccccc1	76.9
C-Br	bromine atom, [Br] + Br[CH]Cc1ccccc1	66.3

## FC(F)(F)OC1NCCC1CC1CCCc2sncc21

bond	radicals formed	bond dissociation enthalpy (kcal/mol)
C-F	fluorine atom, [F] + F[C](F)OC1NCCC1CC1CCCc2sncc21	128.6
C-H	FC(F)(F)OC1NCCC1CC1CCCc2sn[c]c21 + hydrogen atom, [H]	109.4
C-O	F[C](F)F + [O]C1NCCC1CC1CCCc2sncc21	105.2
C-H	FC(F)(F)OC1NCCC1CC1[CH]CCc2sncc21 + hydrogen atom, [H]	99.4
N-H	FC(F)(F)OC1[N]CCC1CC1CCCc2sncc21 + hydrogen atom, [H]	99.0
C-H	FC(F)(F)OC1NCCC1[CH]C1CCCc2sncc21 + hydrogen atom, [H]	98.7
C-H	FC(F)(F)OC1NCCC1CC1C[CH]Cc2sncc21 + hydrogen atom, [H]	98.4
C-H	FC(F)(F)OC1NC[CH]C1CC1CCCc2sncc21 + hydrogen atom, [H]	98.4
C-O	[O]C(F)(F)F + [CH]1NCCC1CC1CCCc2sncc21	98.3
C-H	FC(F)(F)O[C]1NCCC1CC1CCCc2sncc21 + hydrogen atom, [H]	96.8
C-H	FC(F)(F)OC1NCC[C]1CC1CCCc2sncc21 + hydrogen atom, [H]	94.7
C-H	FC(F)(F)OC1N[CH]CC1CC1CCCc2sncc21 + hydrogen atom, [H]	92.1
C-C	FC(F)(F)OC1[CH]CCN1 + [CH2]C1CCCc2sncc21	88.6
C-H	FC(F)(F)OC1NCCC1CC1CC[CH]c2sncc21 + hydrogen atom, [H]	86.2
C-H	FC(F)(F)OC1NCCC1C[C]1CCCc2sncc21 + hydrogen atom, [H]	85.5
C-C	[CH2]C1CCNC1OC(F)(F)F + [CH]1CCCc2sncc21	77.4

## CC(C)(C)c1ccc2ccc(C(=O)O)cc2n1

bond	radicals formed	bond dissociation enthalpy (kcal/mol)
C-H	CC(C)(C)c1ccc2ccc(C(=O)O)[c]c2n1 + hydrogen atom, [H]	115.9
C-H	CC(C)(C)c1ccc2c[c]c(C(=O)O)cc2n1 + hydrogen atom, [H]	114.6
C-H	CC(C)(C)c1ccc2[c]cc(C(=O)O)cc2n1 + hydrogen atom, [H]	113.1
C-H	CC(C)(C)c1c[c]c2ccc(C(=O)O)cc2n1 + hydrogen atom, [H]	112.3
C-H	CC(C)(C)c1[c]cc2ccc(C(=O)O)cc2n1 + hydrogen atom, [H]	111.7
O-H	CC(C)(C)c1ccc2ccc(C([O])=O)cc2n1 + hydrogen atom, [H]	109.5
C-O	CC(C)(C)c1ccc2ccc([C]=O)cc2n1 + hydroxyl radical, [OH]	109.4
C-C	CC(C)(C)c1ccc2cc[c]cc2n1 + O=[C]O	106.8
C-H	[CH2]C(C)(C)c1ccc2ccc(C(=O)O)cc2n1 + hydrogen atom, [H]	101.9
C-C	tert-butyl radical, C[C](C)C + O=C(O)c1ccc2cc[c]nc2c1	95.3
C-C	methyl radical, [CH3] + C[C](C)c1ccc2ccc(C(=O)O)cc2n1	75.2

## C#Cc1ccc(B(O)O)o1

bond	radicals formed	bond dissociation enthalpy (kcal/mol)
B-O	C#Cc1ccc([B]O)o1 + hydroxyl radical, [OH]	150.7
C-C	[C]#C + OB(O)c1cc[c]o1	146.2
C-B	C#Cc1cc[c]o1 + O[B]O	129.3
C-H	[C]#Cc1ccc(B(O)O)o1 + hydrogen atom, [H]	125.6
C-H	C#Cc1[c]cc(B(O)O)o1 + hydrogen atom, [H]	120.4
C-H	C#Cc1c[c]c(B(O)O)o1 + hydrogen atom, [H]	120.1
O-H	C#Cc1ccc(B([O])O)o1 + hydrogen atom, [H]	118.5

## CS(=O)(=O)c1ccc(CN)o1

bond	radicals formed	bond dissociation enthalpy (kcal/mol)
C-H	CS(=O)(=O)c1[c]cc(CN)o1 + hydrogen atom, [H]	121.4
C-H	CS(=O)(=O)c1c[c]c(CN)o1 + hydrogen atom, [H]	120.2
C-C	CS(=O)(=O)c1cc[c]o1 + [CH2]N	105.7
C-H	[CH2]S(=O)(=O)c1ccc(CN)o1 + hydrogen atom, [H]	104.0
N-H	CS(=O)(=O)c1ccc(C[NH])o1 + hydrogen atom, [H]	101.1
C-S	C[S](=O)=O + NCc1cc[c]o1	86.8
C-H	CS(=O)(=O)c1ccc([CH]N)o1 + hydrogen atom, [H]	77.6
C-S	methyl radical, [CH3] + NCc1ccc([S](=O)=O)o1	73.1
C-N	[CH2]c1ccc(S(C)(=O)=O)o1 + amino radical, [NH2]	70.7